## Computed tautomers (isolated molecules, 298.15 K, machine-learned potential, ±0.5 kcal/mol)

| tautomer A | tautomer B | ΔH (A to B) (kcal/mol) | ΔG (A to B) (kcal/mol) |
| --- | --- | --- | --- |
| C=C(O)SCc1ccco1 | CC(=O)SCc1ccco1 | -20.1 | -21.0 |
| C=C(O)SCc1cccs1 | CC(=O)SCc1cccs1 | -20.7 | -21.2 |
| CC(C)C=C(O)SCS | CC(C)CC(=O)SCS | -19.1 | -18.7 |
| CC(C)C=C(O)SCc1ccccc1 | CC(C)CC(=O)SCc1ccccc1 | -18.3 | -17.9 |
| CC(C)CSC(O)=CC1CC1 | CC(C)CSC(=O)CC1CC1 | -18.4 | -18.6 |
| CC(C)CSC(O)=CC1CCC1 | CC(C)CSC(=O)CC1CCC1 | -20.0 | -19.6 |
| CC=C(O)SCc1ccc(C#N)cc1 | CCC(=O)SCc1ccc(C#N)cc1 | -17.8 | -17.8 |
| CC=C(O)SCc1ccccc1 | CCC(=O)SCc1ccccc1 | -18.1 | -18.3 |